**Computed bond lengths and angles (gas phase, atoms numbered as in the SMILES, hydrogens last)**

**CO/C(CO)=N\Cc1ccccc1**

bond: length (Å)
- C1-O2: 1.425
- O2-C3: 1.352
- C3-C4: 1.510
- C4-O5: 1.397
- C3=N6: 1.265
- N6-C7: 1.462
- C7-C8: 1.507
- C8:C9: 1.393
- C9:C10: 1.392
- C10:C11: 1.390
- C11:C12: 1.392
- C12:C13: 1.389
- C13:C8: 1.395
- C1-H14: 1.088
- C1-H15: 1.089
- C1-H16: 1.084
- C4-H17: 1.095
- C4-H18: 1.094
- O5-H19: 0.971
- C7-H20: 1.091
- C7-H21: 1.089
- C9-H22: 1.082
- C10-H23: 1.081
- C11-H24: 1.081
- C12-H25: 1.081
- C13-H26: 1.082

angle: value (degrees)
- C1-O2-C3: 118.7
- O2-C3-C4: 119.4
- O2-C3-N6: 122.3
- C4-C3-N6: 118.2
- C3-C4-O5: 110.7
- C3-N6-C7: 118.8
- N6-C7-C8: 110.5
- C7-C8-C9: 121.0
- C7-C8-C13: 120.0
- C9-C8-C13: 119.0
- C8-C9-C10: 120.6
- C9-C10-C11: 120.1
- C10-C11-C12: 119.7
- C11-C12-C13: 120.1

**C=CC(=C)c1cccs1**

bond: length (Å)
- C1=C2: 1.337
- C2-C3: 1.467
- C3=C4: 1.345
- C3-C5: 1.471
- C5:C6: 1.372
- C6:C7: 1.420
- C7:C8: 1.366
- C8:S9: 1.710
- S9:C5: 1.722
- C1-H10: 1.080
- C1-H11: 1.080
- C2-H12: 1.084
- C4-H13: 1.081
- C4-H14: 1.080
- C6-H15: 1.079
- C7-H16: 1.079
- C8-H17: 1.077

angle: value (degrees)
- C1-C2-C3: 126.3
- C2-C3-C4: 119.5
- C2-C3-C5: 119.8
- C4-C3-C5: 120.7
- C3-C5-C6: 129.1
- C3-C5-S9: 120.3
- C6-C5-S9: 110.5
- C5-C6-C7: 113.0
- C6-C7-C8: 112.4
- C7-C8-S9: 111.5
- C8-S9-C5: 92.5

**Cc1nc(SC2Cc3ccccc3C2)nc(S(N)(=O)=O)n1**

bond: length (Å)
- C1-C2: 1.490
- C2:N3: 1.328
- N3:C4: 1.341
- C4-S5: 1.738
- S5-C6: 1.811
- C6-C7: 1.548
- C7-C8: 1.502
- C8:C9: 1.391
- C9:C10: 1.393
- C10:C11: 1.396
- C11:C12: 1.392
- C12:C13: 1.391
- C13-C14: 1.503
- C4:N15: 1.331
- N15:C16: 1.328
- C16-S17: 1.799
- S17-N18: 1.622
- S17=O19: 1.426
- S17=O20: 1.421
- C16:N21: 1.315
- N21:C2: 1.350
- C14-C6: 1.550
- C13:C8: 1.392
- C1-H22: 1.090
- C1-H23: 1.085
- C1-H24: 1.086
- C6-H25: 1.091
- C7-H26: 1.090
- C7-H27: 1.090
- C9-H28: 1.082
- C10-H29: 1.081
- C11-H30: 1.081
- C12-H31: 1.081
- C14-H32: 1.090
- C14-H33: 1.088
- N18-H34: 1.012
- N18-H35: 1.008

angle: value (degrees)
- C1-C2-N3: 118.4
- C1-C2-N21: 117.0
- N3-C2-N21: 124.6
- C2-N3-C4: 115.3
- N3-C4-S5: 114.8
- N3-C4-N15: 125.2
- S5-C4-N15: 120.0
- C4-S5-C6: 102.6
- S5-C6-C7: 114.4
- S5-C6-C14: 115.8
- C7-C6-C14: 107.9
- C6-C7-C8: 103.9
- C7-C8-C9: 127.8
- C7-C8-C13: 111.6

**C=C[C@H](S/C=C/C1CC1)C(F)F**

bond: length (Å)
- C1=C2: 1.331
- C2-C3: 1.493
- C3-S4: 1.826
- S4-C5: 1.758
- C5=C6: 1.337
- C6-C7: 1.468
- C7-C8: 1.510
- C8-C9: 1.495
- C3-C10: 1.516
- C10-F11: 1.358
- C10-F12: 1.361
- C9-C7: 1.511
- C1-H13: 1.080
- C1-H14: 1.082
- C2-H15: 1.082
- C3-H16: 1.092
- C5-H17: 1.082
- C6-H18: 1.086
- C7-H19: 1.081
- C8-H20: 1.079
- C8-H21: 1.080
- C9-H22: 1.080
- C9-H23: 1.079
- C10-H24: 1.088

angle: value (degrees)
- C1-C2-C3: 123.1
- C2-C3-S4: 113.1
- C2-C3-C10: 112.9
- S4-C3-C10: 110.5
- C3-S4-C5: 102.7
- S4-C5-C6: 120.9
- C5-C6-C7: 124.0
- C6-C7-C8: 118.7
- C6-C7-C9: 118.5
- C8-C7-C9: 59.3
- C7-C8-C9: 60.3
- C8-C9-C7: 60.3
- C3-C10-F11: 109.8
- C3-C10-F12: 110.8

**C=C[C@H](S/C=C\C1CC1)C(F)F**

bond: length (Å)
- C1=C2: 1.331
- C2-C3: 1.492
- C3-S4: 1.825
- S4-C5: 1.754
- C5=C6: 1.337
- C6-C7: 1.469
- C7-C8: 1.512
- C8-C9: 1.496
- C3-C10: 1.516
- C10-F11: 1.356
- C10-F12: 1.358
- C9-C7: 1.509
- C1-H13: 1.082
- C1-H14: 1.080
- C2-H15: 1.082
- C3-H16: 1.092
- C5-H17: 1.082
- C6-H18: 1.085
- C7-H19: 1.081
- C8-H20: 1.080
- C8-H21: 1.079
- C9-H22: 1.079
- C9-H23: 1.080
- C10-H24: 1.089

angle: value (degrees)
- C1-C2-C3: 122.9
- C2-C3-S4: 112.1
- C2-C3-C10: 112.8
- S4-C3-C10: 106.8
- C3-S4-C5: 98.3
- S4-C5-C6: 123.6
- C5-C6-C7: 126.0
- C6-C7-C8: 118.6
- C6-C7-C9: 118.7
- C8-C7-C9: 59.4
- C7-C8-C9: 60.2
- C8-C9-C7: 60.4
- C3-C10-F11: 109.5
- C3-C10-F12: 110.6

**CC(=O)/C=C(/O)CCC(=O)O**

bond: length (Å)
- C1-C2: 1.510
- C2=O3: 1.224
- C2-C4: 1.464
- C4=C5: 1.349
- C5-O6: 1.347
- C5-C7: 1.501
- C7-C8: 1.525
- C8-C9: 1.500
- C9=O10: 1.211
- C9-O11: 1.338
- C1-H12: 1.090
- C1-H13: 1.085
- C1-H14: 1.090
- C4-H15: 1.082
- O6-H16: 0.970
- C7-H17: 1.091
- C7-H18: 1.085
- C8-H19: 1.091
- C8-H20: 1.090
- O11-H21: 0.966

angle: value (degrees)
- C1-C2-O3: 120.5
- C1-C2-C4: 115.3
- O3-C2-C4: 124.1
- C2-C4-C5: 124.9
- C4-C5-O6: 118.1
- C4-C5-C7: 125.3
- O6-C5-C7: 116.5
- C5-C7-C8: 113.3
- C7-C8-C9: 113.2
- C8-C9-O10: 125.7
- C8-C9-O11: 112.3
- O10-C9-O11: 121.9